Calculated positions (Å), displacements from the relaxed shape (Å), forces (kcal/mol/Å, ±0.2) and work on the way back, half of force times distance (kcal/mol), a distorted molecule. Atoms in the order of the SMILES, hydrogens last

CC(C)[C@@H]1O[C@@H]1c1ccc(F)cc1

C1: at (1.267, -2.122, 0.076); moved by (0.000, 0.000, 0.000); force (-0.3, -0.2, 0.4); work (0.0)
C2: at (0.585, -1.315, -1.022); moved by (0.000, 0.000, 0.000); force (0.1, 0.0, -0.5); work (0.0)
C3: at (0.923, -1.848, -2.409); moved by (0.000, 0.000, 0.000); force (0.0, 0.3, 0.3); work (0.0)
C4: at (-0.901, -1.349, -0.812); moved by (0.000, 0.000, 0.000); force (-0.3, 1.2, 0.2); work (0.0)
O5: at (-1.691, -0.363, -1.487); moved by (0.000, 0.000, 0.000); force (0.1, -0.7, 0.7); work (0.0)
C6: at (-1.640, -0.322, -0.060); moved by (0.000, 0.000, 0.000); force (1.2, 2.0, -4.7); work (0.0)
C7: at (-0.983, 0.852, 0.569); moved by (0.000, 0.000, 0.000); force (-12.9, -25.5, 45.2); work (0.0)
C8: at (-0.922, 0.933, 1.960); moved by (0.000, 0.000, 0.000); force (-3.6, -6.3, 7.1); work (0.0)
C9: at (-0.307, 2.010, 2.585); moved by (0.000, 0.000, 0.000); force (-0.1, -0.7, 0.7); work (0.0)
C10: at (0.237, 3.006, 1.794); moved by (0.000, 0.000, 0.000); force (3.7, 7.0, 5.9); work (0.0)
F11: at (0.829, 4.053, 2.391); moved by (0.000, 0.000, 0.000); force (0.5, 0.6, 1.8); work (0.0)
C12: at (0.182, 2.965, 0.414); moved by (0.000, 0.000, 0.000); force (19.6, 33.4, 41.5); work (0.0)
C13: at (-0.427, 1.883, -0.089); moved by (0.007, 0.006, 0.107); force (-10.6, -11.5, -155.1); work (8.4)
H14: at (1.055, -1.704, 1.061); moved by (0.000, 0.000, 0.000); force (0.1, -0.2, -0.1); work (0.0)
H15: at (2.347, -2.128, -0.066); moved by (0.000, 0.000, 0.000); force (0.2, 0.0, 0.0); work (0.0)
H16: at (0.923, -3.158, 0.064); moved by (0.000, 0.000, 0.000); force (0.2, 0.3, -0.1); work (0.0)
H17: at (0.912, -0.276, -0.953); moved by (0.000, 0.000, 0.000); force (-0.1, 0.0, -0.1); work (0.0)
H18: at (0.418, -1.269, -3.181); moved by (0.000, 0.000, 0.000); force (0.0, -0.1, 0.1); work (0.0)
H19: at (0.611, -2.890, -2.506); moved by (0.000, 0.000, 0.000); force (0.1, 0.0, 0.0); work (0.0)
H20: at (1.996, -1.801, -2.589); moved by (0.000, 0.000, 0.000); force (0.0, -0.1, 0.0); work (0.0)
H21: at (-1.342, -2.344, -0.840); moved by (0.000, 0.000, 0.000); force (0.0, -0.1, -0.1); work (0.0)
H22: at (-2.564, -0.634, 0.419); moved by (0.000, 0.000, 0.000); force (0.5, 0.9, 0.3); work (0.0)
H23: at (-1.362, 0.148, 2.563); moved by (0.000, 0.000, 0.000); force (0.1, 0.0, 1.7); work (0.0)
H24: at (-0.249, 2.087, 3.661); moved by (0.000, 0.000, 0.000); force (0.0, 0.1, -0.6); work (0.0)
H25: at (0.610, 3.771, -0.163); moved by (0.000, 0.000, 0.000); force (-1.8, -3.1, -2.9); work (0.0)
H26: at (-0.501, 1.821, -1.274); moved by (0.000, 0.000, 0.000); force (3.6, 2.6, 58.2); work (0.0)

Sum of the work: 8.4 kcal/mol. Energy above the relaxed shape: 8.8 kcal/mol